# Conformers (calculated, gas phase, atoms numbered as in the SMILES, hydrogens last, machine-learned potential, ±0.004 eV)

## CO[C@]1(C(C)C)OC[C@@](N(C)C)(S(N)(=O)=O)[C@@H]1NO

conformer	shape	energy above the lowest (eV)
1	C1-O2-C3-C4 61°; O2-C3-C4-C5 172°; C8-C9-N10-C11 41°; C8-C9-S13-N14 162°; C9-S13-N14-H38 105°; hydrogen bond N18-H···O2 2.13 Å	0.000
2	C1-O2-C3-C4 60°; O2-C3-C4-C5 47°; C8-C9-N10-C11 38°; C8-C9-S13-N14 -73°; C9-S13-N14-H38 -111°; hydrogen bond N18-H···O2 2.11 Å	0.052
3	C1-O2-C3-C4 148°; O2-C3-C4-C5 53°; C8-C9-N10-C11 178°; C8-C9-S13-N14 -79°; C9-S13-N14-H38 126°; hydrogen bond O19-H···O2 2.11 Å	0.119
4	C1-O2-C3-C4 116°; O2-C3-C4-C5 -178°; C8-C9-N10-C11 37°; C8-C9-S13-N14 52°; C9-S13-N14-H38 123°; hydrogen bond N18-H···O2 2.09 Å	0.170

## CC(=O)Oc1cccc(O)c1

conformer	shape	energy above the lowest (eV)
1	C1-C2-O4-C5 179°; C2-O4-C5-C6 -132°; C8-C9-O10-H18 177°	0.000
2	C1-C2-O4-C5 -180°; C2-O4-C5-C6 -64°; C8-C9-O10-H18 1°	0.004
3	C1-C2-O4-C5 0°; C2-O4-C5-C6 -94°; C8-C9-O10-H18 -2°	0.160
4	C1-C2-O4-C5 -2°; C2-O4-C5-C6 -88°; C8-C9-O10-H18 -178°	0.164

19
CC(=O)Oc1cccc(O)c1 conformer 1, 0.000 eV
C 0.2474 -1.8873 -3.0196
C 0.0747 -1.5337 -1.5743
O -0.0448 -2.3078 -0.6677
O 0.0662 -0.1787 -1.4329
C -0.1064 0.3759 -0.1692
C -1.0420 1.3901 -0.0623
C -1.1890 2.0324 1.1629
C -0.4225 1.6639 2.2580
C 0.5082 0.6389 2.1222
O 1.2355 0.3060 3.2254
C 0.6815 -0.0105 0.9058
H 0.2856 -2.9652 -3.1238
H -0.5840 -1.4839 -3.5935
H 1.1611 -1.4370 -3.4008
H -1.6294 1.6665 -0.9244
H -1.9128 2.8280 1.2634
H -0.5332 2.1496 3.2158
H 1.8041 -0.4372 3.0143
H 1.3998 -0.8101 0.8007

19
CC(=O)Oc1cccc(O)c1 conformer 2, 0.004 eV
C 0.6470 -1.2926 3.3481
C 0.2189 -0.3603 2.2570
O -0.1399 0.7740 2.3939
O 0.3035 -0.9915 1.0508
C -0.0572 -0.2707 -0.0836
C -1.3566 0.1833 -0.2576
C -1.6682 0.8374 -1.4408
C -0.7078 1.0284 -2.4292
C 0.5838 0.5569 -2.2274
O 1.5741 0.7051 -3.1522
C 0.9189 -0.0969 -1.0467
H 0.5710 -0.7868 4.3035
H 0.0187 -2.1806 3.3383
H 1.6720 -1.6117 3.1719
H -2.0928 0.0394 0.5173
H -2.6713 1.2063 -1.5981
H -0.9617 1.5397 -3.3487
H 1.2250 1.1818 -3.9081
H 1.9224 -0.4616 -0.8886

19
CC(=O)Oc1cccc(O)c1 conformer 3, 0.160 eV
C -0.2421 2.4289 0.7314
C -1.6154 2.1074 0.2127
O -2.5455 2.8574 0.2383
O -1.8023 0.8612 -0.3256
C -0.7503 -0.0388 -0.3822
C 0.0172 -0.1084 -1.5367
C 1.0342 -1.0523 -1.5994
C 1.2773 -1.9100 -0.5325
C 0.4855 -1.8266 0.6088
O 0.6638 -2.6394 1.6858
C -0.5394 -0.8900 0.6897
H -0.2522 3.4493 1.0958
H 0.0309 1.7478 1.5352
H 0.5021 2.3164 -0.0547
H -0.1924 0.5574 -2.3605
H 1.6434 -1.1254 -2.4886
H 2.0714 -2.6431 -0.5886
H 1.3770 -3.2542 1.5012
H -1.1631 -0.8376 1.5698

19
CC(=O)Oc1cccc(O)c1 conformer 4, 0.164 eV
C -0.8973 -0.3425 2.3153
C 0.3817 0.4141 2.5388
O 0.7736 0.7897 3.6036
O 1.1410 0.6961 1.4328
C 0.7420 0.2479 0.1834
C 1.1245 -1.0102 -0.2505
C 0.7456 -1.4144 -1.5277
C 0.0101 -0.5779 -2.3543
C -0.3476 0.6888 -1.9012
O -1.0590 1.4778 -2.7518
C 0.0173 1.1108 -0.6275
H -1.5419 0.1927 1.6207
H -0.6939 -1.3183 1.8790
H -1.3910 -0.4572 3.2730
H 1.7090 -1.6466 0.3971
H 1.0329 -2.3930 -1.8840
H -0.2846 -0.8818 -3.3474
H -1.2180 2.3290 -2.3384
H -0.2444 2.0950 -0.2611

## CC(=O)OCOCOCCN

conformer	shape	energy above the lowest (eV)
1	C1-C2-O4-C5 176°; C2-O4-C5-O6 -105°; O4-C5-O6-C7 84°; C5-O6-C7-O8 -76°; O6-C7-O8-C9 -62°	0.000
2	C1-C2-O4-C5 -173°; C2-O4-C5-O6 97°; O4-C5-O6-C7 -73°; C5-O6-C7-O8 82°; O6-C7-O8-C9 67°	0.046
3	C1-C2-O4-C5 178°; C2-O4-C5-O6 176°; O4-C5-O6-C7 73°; C5-O6-C7-O8 66°; O6-C7-O8-C9 68°	0.078
4	C1-C2-O4-C5 178°; C2-O4-C5-O6 -175°; O4-C5-O6-C7 90°; C5-O6-C7-O8 -63°; O6-C7-O8-C9 -66°	0.093
5	C1-C2-O4-C5 180°; C2-O4-C5-O6 -177°; O4-C5-O6-C7 -72°; C5-O6-C7-O8 -171°; O6-C7-O8-C9 -70°	0.186

## O/N=C/COc1ncon1

conformer	shape	energy above the lowest (eV)
1	H11-O1-N2-C3 -179°; N2-C3-C4-O5 -122°; C3-C4-O5-C6 -178°; C4-O5-C6-N7 -179°	0.000
2	H11-O1-N2-C3 -180°; N2-C3-C4-O5 -116°; C3-C4-O5-C6 -77°; C4-O5-C6-N7 -179°	0.000
3	H11-O1-N2-C3 -178°; N2-C3-C4-O5 -132°; C3-C4-O5-C6 80°; C4-O5-C6-N7 -177°	0.042
4	H11-O1-N2-C3 -179°; N2-C3-C4-O5 -114°; C3-C4-O5-C6 -77°; C4-O5-C6-N7 2°	0.059
5	H11-O1-N2-C3 -179°; N2-C3-C4-O5 -123°; C3-C4-O5-C6 -177°; C4-O5-C6-N7 -1°	0.070

15
O/N=C/COc1ncon1 conformer 1, 0.000 eV
O -1.0724 3.4617 -2.0251
N -0.2993 2.7145 -1.1393
C -0.9245 1.6733 -0.7598
C -0.2534 0.7810 0.2202
O -0.1782 -0.5207 -0.3867
C 0.3546 -1.4516 0.3867
N 0.4922 -2.7321 -0.0840
C 1.0309 -3.3078 0.9374
O 1.2391 -2.5176 1.9866
N 0.7755 -1.2441 1.6077
H -0.4927 4.1945 -2.2449
H -1.9187 1.4385 -1.1277
H 0.7460 1.1461 0.4485
H -0.8246 0.7027 1.1462
H 1.3255 -4.3384 1.0343

15
O/N=C/COc1ncon1 conformer 2, 0.000 eV
O -3.2543 -1.4913 -0.6916
N -2.2577 -1.6108 0.2752
C -1.1740 -1.0729 -0.1221
C -0.0038 -1.1401 0.7993
O 0.3974 0.1711 1.2420
C 1.0787 0.8819 0.3595
N 1.5236 2.1348 0.6955
C 2.1224 2.4798 -0.3938
O 2.0935 1.5730 -1.3662
N 1.3755 0.4793 -0.8498
H -4.0050 -1.9215 -0.2756
H -1.0932 -0.5909 -1.0907
H -0.2819 -1.6724 1.7021
H 0.8456 -1.6239 0.3179
H 2.6332 3.4040 -0.6017

15
O/N=C/COc1ncon1 conformer 3, 0.042 eV
O 0.2979 0.5390 3.3678
N -0.5540 0.2906 2.2926
C -0.3108 1.0862 1.3305
C -1.1665 1.0056 0.1120
O -0.3616 0.9814 -1.0784
C 0.1781 -0.1904 -1.3814
N 1.0141 -0.2834 -2.4651
C 1.3045 -1.5403 -2.4384
O 0.7378 -2.2290 -1.4525
N -0.0326 -1.3020 -0.7265
H 0.0431 -0.1386 3.9983
H 0.4822 1.8270 1.3869
H -1.8122 0.1316 0.1613
H -1.7643 1.9070 0.0042
H 1.9443 -2.0847 -3.1113

15
O/N=C/COc1ncon1 conformer 4, 0.059 eV
O -0.8965 0.7258 3.3724
N 0.1182 0.0298 2.7177
C -0.1715 -0.1458 1.4902
C 0.8102 -0.8947 0.6551
O 1.4031 -0.0529 -0.3498
C 0.6541 0.2072 -1.4116
N -0.6332 -0.2469 -1.5722
C -0.9270 0.2540 -2.7280
O 0.0400 0.9635 -3.2872
N 1.1246 0.9347 -2.3911
H -0.5555 0.8044 4.2663
H -1.0953 0.2280 1.0610
H 1.6401 -1.2183 1.2735
H 0.3403 -1.7508 0.1747
H -1.8517 0.1619 -3.2710

## C1C[C@H]2CC[C@H](SC[C@H]3CC[C@@H]4CC[C@@H]43)C[C@H]2C1

conformer	shape	energy above the lowest (eV)
1	C5-C6-S7-C8 62°; C6-S7-C8-C9 60°; S7-C8-C9-C10 59°; C2 on C3 equatorial; S7 on C6 equatorial; C18 on C17 axial	0.000
2	C5-C6-S7-C8 166°; C6-S7-C8-C9 -179°; S7-C8-C9-C10 174°; C2 on C3 equatorial; S7 on C6 equatorial; C18 on C17 axial	0.034
3	C5-C6-S7-C8 56°; C6-S7-C8-C9 56°; S7-C8-C9-C10 57°; C2 on C3 axial; S7 on C6 axial; C18 on C17 equatorial	0.042
4	C5-C6-S7-C8 99°; C6-S7-C8-C9 -66°; S7-C8-C9-C10 -180°; C2 on C3 axial; S7 on C6 axial; C18 on C17 equatorial	0.042
5	C5-C6-S7-C8 -87°; C6-S7-C8-C9 67°; S7-C8-C9-C10 59°; C2 on C3 equatorial; S7 on C6 equatorial; C18 on C17 axial	0.069

## C1C[C@H]2CC[C@@H](SC[C@H]3CC[C@@H]4CC[C@H]43)C[C@@H]2C1

conformer	shape	energy above the lowest (eV)
1	C5-C6-S7-C8 -74°; C6-S7-C8-C9 -179°; S7-C8-C9-C10 175°; C2 on C3 equatorial; S7 on C6 axial; C18 on C17 equatorial	0.000
2	C5-C6-S7-C8 -76°; C6-S7-C8-C9 -117°; S7-C8-C9-C10 62°; C2 on C3 equatorial; S7 on C6 axial; C18 on C17 equatorial	0.065
3	C5-C6-S7-C8 -74°; C6-S7-C8-C9 175°; S7-C8-C9-C10 -59°; C2 on C3 equatorial; S7 on C6 axial; C18 on C17 equatorial	0.084
4	C5-C6-S7-C8 -69°; C6-S7-C8-C9 -68°; S7-C8-C9-C10 90°; C2 on C3 equatorial; S7 on C6 axial; C18 on C17 equatorial	0.085
5	C5-C6-S7-C8 178°; C6-S7-C8-C9 76°; S7-C8-C9-C10 -71°; C2 on C3 equatorial; S7 on C6 axial; C18 on C17 equatorial	0.139